## Computed bond strengths (isolated molecules, 298.15 K, machine-learned potential, ±3 kJ/mol)

### COC(CCc1ccccc1)=NCC(C)C

bond  radicals formed                                      bond dissociation enthalpy (kJ/mol)
C-O   [CH3] (methyl radical) + CC(C)CN=C([O])CCc1ccccc1    299
C-O   C[O] (methoxy radical) + CC(C)CN=[C]CCc1ccccc1       401
C-C   CO[C]=NCC(C)C + [CH2]Cc1ccccc1                       401
C-C   [CH2]C(=NCC(C)C)OC + [CH2]c1ccccc1 (benzyl radical)  302
C-C   [CH2]CC(=NCC(C)C)OC + [c]1ccccc1 (phenyl radical)    439
C-N   COC(=[N])CCc1ccccc1 + [CH2]C(C)C                     344
C-C   [CH2]N=C(CCc1ccccc1)OC + C[CH]C (isopropyl radical)  330
C-C   C[CH]CN=C(CCc1ccccc1)OC + [CH3] (methyl radical)     376
C-H   [CH2]OC(CCc1ccccc1)=NCC(C)C + [H] (hydrogen atom)    419
C-H   COC([CH]Cc1ccccc1)=NCC(C)C + [H] (hydrogen atom)     394
C-H   COC(C[CH]c1ccccc1)=NCC(C)C + [H] (hydrogen atom)     375
C-H   COC(CCc1[c]cccc1)=NCC(C)C + [H] (hydrogen atom)      470
C-H   COC(CCc1c[c]ccc1)=NCC(C)C + [H] (hydrogen atom)      471
C-H   COC(CCc1cc[c]cc1)=NCC(C)C + [H] (hydrogen atom)      472
C-H   COC(CCc1ccccc1)=N[CH]C(C)C + [H] (hydrogen atom)     372
C-H   COC(CCc1ccccc1)=NC[C](C)C + [H] (hydrogen atom)      410
C-H   [CH2]C(C)CN=C(CCc1ccccc1)OC + [H] (hydrogen atom)    428

### Cc1ccc(-c2cc(CCl)no2)cc1

bond  radicals formed                                     bond dissociation enthalpy (kJ/mol)
C-C   [CH3] (methyl radical) + ClCc1cc(-c2cc[c]cc2)on1    435
C-C   Cc1cc[c]cc1 + ClCc1c[c]on1                          533
C-C   Cc1ccc(-c2c[c]no2)cc1 + [CH2]Cl                     442
C-Cl  [CH2]c1cc(-c2ccc(C)cc2)on1 + [Cl] (chlorine atom)   308
C-H   [CH2]c1ccc(-c2cc(CCl)no2)cc1 + [H] (hydrogen atom)  370
C-H   Cc1[c]cc(-c2cc(CCl)no2)cc1 + [H] (hydrogen atom)    472
C-H   Cc1c[c]c(-c2cc(CCl)no2)cc1 + [H] (hydrogen atom)    472
C-H   Cc1ccc(-c2[c]c(CCl)no2)cc1 + [H] (hydrogen atom)    508
C-H   Cc1ccc(-c2cc([CH]Cl)no2)cc1 + [H] (hydrogen atom)   374